**Reaction enthalpies from bond strengths, computed (gas phase, 298.15 K, bond dissociation enthalpies in kcal/mol, machine-learned potential, ±0.5 kcal/mol)**

O=[N+]([O-])c1nc(Cl)cs1 + CCl → Cc1sc([N+](=O)[O-])nc1Cl + Cl
Broken: C-H in O=[N+]([O-])c1nc(Cl)cs1 120.0, C-Cl in CCl 83.6
Formed: C-C in Cc1sc([N+](=O)[O-])nc1Cl 112.4, H-Cl in Cl 103.0
ΔH = 203.6 - 215.4 = -11.8 kcal/mol